## Calculated conformers (gas phase, atoms numbered as in the SMILES, hydrogens last, ±0.1 kcal/mol)

### C[S@](=O)[C@@H]1CC[C@@H]([SiH3])CC1

conformer: shape | relative energy (kcal/mol)
1: C1-S2-C4-C5 -73°; S2 on C4 equatorial; Si8 on C7 equatorial | 0.00
2: C1-S2-C4-C5 -176°; S2 on C4 equatorial; Si8 on C7 equatorial | 0.11
3: C1-S2-C4-C5 60°; S2 on C4 equatorial; Si8 on C7 equatorial | 0.68
4: C1-S2-C4-C5 -67° | 4.83
5: C1-S2-C4-C5 -176° | 4.99

### CCO[C@H]1C[C@H]2CC[C@@H]2N1

1: C1-C2-O3-C4 -178°; C2-O3-C4-C5 173° | 0.00
2: C1-C2-O3-C4 176°; C2-O3-C4-C5 74° | 0.22
3: C1-C2-O3-C4 68°; C2-O3-C4-C5 146° | 1.16
4: C1-C2-O3-C4 -81°; C2-O3-C4-C5 173° | 1.22
5: C1-C2-O3-C4 84°; C2-O3-C4-C5 76° | 1.74

### CCO[C@H]1C[C@@H]2CC[C@H]2N1

1: C1-C2-O3-C4 -178°; C2-O3-C4-C5 179° | 0.00
2: C1-C2-O3-C4 -73°; C2-O3-C4-C5 -177° | 1.35
3: C1-C2-O3-C4 -176°; C2-O3-C4-C5 -62° | 1.36
4: C1-C2-O3-C4 109°; C2-O3-C4-C5 -175° | 1.88
5: C1-C2-O3-C4 178°; C2-O3-C4-C5 81° | 2.42

### CCO[C@H]1C[C@@H]2CC[C@@H]2N1

1: C1-C2-O3-C4 177°; C2-O3-C4-C5 179° | 0.00
2: C1-C2-O3-C4 177°; C2-O3-C4-C5 168° | 0.14
3: C1-C2-O3-C4 -84°; C2-O3-C4-C5 172° | 0.67
4: C1-C2-O3-C4 86°; C2-O3-C4-C5 84° | 0.76
5: C1-C2-O3-C4 -87°; C2-O3-C4-C5 164° | 1.12

### CCc1ccc(CO)o1

1: C1-C2-C3-C4 -2°; C5-C6-C7-O8 109°; C6-C7-O8-H19 56° | 0.00
2: C1-C2-C3-C4 115°; C5-C6-C7-O8 -111°; C6-C7-O8-H19 -57° | 0.08
3: C1-C2-C3-C4 -60°; C5-C6-C7-O8 -112°; C6-C7-O8-H19 -56° | 1.34

### C1CN[C@]23CCSC[C@H]2C[C@H]3C1

conformer: shape; relative energy (kcal/mol)
1: differs in other angles; 0.00
2: differs in other angles; 1.34
3: differs in other angles; 2.46